**Tautomers, calculated (gas phase, 298.15 K, ±1.5 kJ/mol)**

tautomer A      tautomer B      ΔH (A to B) (kJ/mol)  ΔG (A to B) (kJ/mol)
CN(CO)C(=O)CBr  CN(CO)C(O)=CBr  95                    96